Reaction thermochemistry, calculated (isolated molecules, 298.15 K, ±0.8 kcal/mol)

{"reaction": "N#Cc1cc(Cc2ccccc2)n[nH]1 + ClCl → N#Cc1cc(C(Cl)c2ccccc2)n[nH]1 + Cl", "type": "chlorination of a saturated carbon", "heat_of_reaction_kcal_per_mol": -26.8, "delta_g_kcal_per_mol": -26.1, "log10_k": 19.1}